# Calculated conformers (isolated molecules, atoms numbered as in the SMILES, hydrogens last, from a machine-learned potential, ±0.004 eV)

## C#CC/C(=C/C=C)C(=O)C(F)(F)F

| conformer | shape | energy above the lowest (eV) |
| --- | --- | --- |
| 1 | C2-C3-C4-C5 2°; C4-C5-C6-C7 -180°; C3-C4-C8-O9 154°; C4-C8-C10-F11 -171° | 0.000 |
| 2 | C2-C3-C4-C5 -109°; C4-C5-C6-C7 -180°; C3-C4-C8-O9 -148°; C4-C8-C10-F11 48° | 0.037 |
| 3 | C2-C3-C4-C5 94°; C4-C5-C6-C7 180°; C3-C4-C8-O9 -148°; C4-C8-C10-F11 60° | 0.107 |

## C#CC/C(=C\C=C)C(=O)C(F)(F)F

| conformer | shape | energy above the lowest (eV) |
| --- | --- | --- |
| 1 | C2-C3-C4-C5 -73°; C4-C5-C6-C7 -179°; C3-C4-C8-O9 1°; C4-C8-C10-F11 179° | 0.000 |
| 2 | C2-C3-C4-C5 -79°; C4-C5-C6-C7 -179°; C3-C4-C8-O9 -178°; C4-C8-C10-F11 63° | 0.093 |
| 3 | C2-C3-C4-C5 96°; C4-C5-C6-C7 -37°; C3-C4-C8-O9 -2°; C4-C8-C10-F11 -57° | 0.112 |
| 4 | C2-C3-C4-C5 114°; C4-C5-C6-C7 50°; C3-C4-C8-O9 -11°; C4-C8-C10-F11 66° | 0.211 |

## CC(=O)[C@@](N)(O)C[N+](=O)[O-]

| conformer | shape | energy above the lowest (eV) |
| --- | --- | --- |
| 1 | C1-C2-C4-N5 62°; C2-C4-N5-H14 -171°; C2-C4-O6-H16 -3°; C2-C4-C7-N8 -166°; C4-C7-N8-O9 120°; hydrogen bond N5-H···O10 2.16 Å; hydrogen bond O6-H···O3 1.95 Å | 0.000 |
| 2 | C1-C2-C4-N5 47°; C2-C4-N5-H14 -170°; C2-C4-O6-H16 10°; C2-C4-C7-N8 -164°; C4-C7-N8-O9 -63°; hydrogen bond N5-H···O9 2.17 Å; hydrogen bond O6-H···O3 1.96 Å | 0.002 |
| 3 | C1-C2-C4-N5 22°; C2-C4-N5-H14 -175°; C2-C4-O6-H16 24°; C2-C4-C7-N8 71°; C4-C7-N8-O9 104°; hydrogen bond O6-H···O3 2.03 Å | 0.014 |
| 4 | C1-C2-C4-N5 -76°; C2-C4-N5-H14 61°; C2-C4-O6-H16 71°; C2-C4-C7-N8 -61°; C4-C7-N8-O9 -24°; hydrogen bond O6-H···O9 1.95 Å | 0.035 |
| 5 | C1-C2-C4-N5 -143°; C2-C4-N5-H14 -31°; C2-C4-O6-H16 -99°; C2-C4-C7-N8 -173°; C4-C7-N8-O9 118°; hydrogen bond N5-H···O10 2.16 Å | 0.042 |

## O=C(/C=C/B(O)O)OCOc1ccccc1

| conformer | shape | energy above the lowest (eV) |
| --- | --- | --- |
| 1 | O1-C2-C3-C4 -1°; C3-C4-B5-O6 -2°; C4-B5-O6-H19 180°; C4-B5-O7-H20 0°; O1-C2-O8-C9 3° | 0.000 |
| 2 | O1-C2-C3-C4 -1°; C3-C4-B5-O6 0°; C4-B5-O6-H19 -180°; C4-B5-O7-H20 -179°; O1-C2-O8-C9 3° | 0.111 |
| 3 | O1-C2-C3-C4 -176°; C3-C4-B5-O6 -180°; C4-B5-O6-H19 180°; C4-B5-O7-H20 180°; O1-C2-O8-C9 5° | 0.121 |
| 4 | O1-C2-C3-C4 1°; C3-C4-B5-O6 179°; C4-B5-O6-H19 -180°; C4-B5-O7-H20 180°; O1-C2-O8-C9 1° | 0.142 |
| 5 | O1-C2-C3-C4 -177°; C3-C4-B5-O6 -171°; C4-B5-O6-H19 1°; C4-B5-O7-H20 2°; O1-C2-O8-C9 5° | 0.146 |

## O=C(/C=C\B(O)O)OCOc1ccccc1

| conformer | shape | energy above the lowest (eV) |
| --- | --- | --- |
| 1 | O1-C2-C3-C4 164°; C3-C4-B5-O6 97°; C4-B5-O6-H19 -7°; C4-B5-O7-H20 176°; O1-C2-O8-C9 -8° | 0.000 |
| 2 | O1-C2-C3-C4 164°; C3-C4-B5-O6 108°; C4-B5-O6-H19 -180°; C4-B5-O7-H20 9°; O1-C2-O8-C9 -11° | 0.035 |
| 3 | O1-C2-C3-C4 157°; C3-C4-B5-O6 109°; C4-B5-O6-H19 -179°; C4-B5-O7-H20 177°; O1-C2-O8-C9 -10° | 0.082 |

## C[Si](C)(C)c1ccnc(S[C@@](O)(CN)[C@@H]2CC[C@H](Br)[C@@H]2Br)c1

| conformer | shape | energy above the lowest (eV) |
| --- | --- | --- |
| 1 | C1-Si2-C5-C6 -178°; N8-C9-S10-C11 -23°; C9-S10-C11-O12 56°; S10-C11-O12-H34 -51°; S10-C11-C13-N14 62°; hydrogen bond O12-H···N8 1.87 Å | 0.000 |
| 2 | C1-Si2-C5-C6 -3°; N8-C9-S10-C11 112°; C9-S10-C11-O12 44°; S10-C11-O12-H34 83°; S10-C11-C13-N14 -76°; hydrogen bond O12-H···N14 2.00 Å | 0.003 |
| 3 | C1-Si2-C5-C6 93°; N8-C9-S10-C11 112°; C9-S10-C11-O12 44°; S10-C11-O12-H34 83°; S10-C11-C13-N14 -76°; hydrogen bond O12-H···N14 2.00 Å | 0.010 |
| 4 | C1-Si2-C5-C6 44°; N8-C9-S10-C11 131°; C9-S10-C11-O12 63°; S10-C11-O12-H34 83°; S10-C11-C13-N14 -77°; hydrogen bond O12-H···N14 1.98 Å | 0.012 |
| 5 | C1-Si2-C5-C6 -174°; N8-C9-S10-C11 25°; C9-S10-C11-O12 -55°; S10-C11-O12-H34 49°; S10-C11-C13-N14 179°; hydrogen bond O12-H···N8 1.85 Å | 0.019 |